# Calculated proton affinities (isolated molecules, 298.15 K, ±1.8 kJ/mol)

## CC(C=O)CCC(=O)O

ion formed,atom,proton affinity (kJ/mol)
CC(C=O)CCC(O)=[OH+],O,877

## CC(C=O)CF

ion formed,atom,proton affinity (kJ/mol)
CC(C=[OH+])CF,O,793

## CC(C=O)P(C)C

ion formed,atom,proton affinity (kJ/mol)
CC(C=O)[PH+](C)C,P,949
CC(C=[OH+])P(C)C,O,844